Torsional energies of FCC1=NCCO1, computed (gas phase, the rest relaxed at each angle, atoms numbered as in the SMILES, hydrogens last, ±0.4 kJ/mol)

F1-C2-C3-N4 angle (degrees): relative energy (kJ/mol)
- -165: 5.0
- -150: 2.2
- -135: 0.3
- -120: 0.0
- -105: 1.3
- -90: 3.8
- -75: 6.5
- -60: 8.2
- -45: 7.8
- -30: 6.0
- -15: 4.4
- 0: 4.0
- 15: 4.4
- 30: 6.0
- 45: 7.8
- 60: 8.2
- 75: 6.5
- 90: 3.8
- 105: 1.3
- 120: 0.0
- 135: 0.3
- 150: 2.2
- 165: 5.0
- 180: 6.8